Calculated geometry and vibrations (gas phase, Å, at the energy minimum)

**C[Si](C)(C)CC(=O)c1c(F)c(N)cc(/N=N/[C@@H]2CN2)c1F, C13H18F2N4OSi**

39
C[Si](C)(C)CC(=O)c1c(F)c(N)cc(/N=N/[C@@H]2CN2)c1F C13H18F2N4OSi
H 3.05 1.84 -3.06
H -3.94 4.55 3.85
C -1.71 0.40 1.00
H -1.68 -0.19 3.05
N -3.00 1.71 2.29
H 0.16 -3.30 2.57
H 0.39 0.64 -2.48
N -2.51 1.57 1.15
C -0.17 -1.83 0.52
H -3.21 3.00 4.51
H -0.71 -2.40 3.67
H 2.65 -2.95 -2.28
C -3.81 3.49 3.76
H 3.95 -0.08 -0.32
C -0.05 -1.39 -1.95
C 2.88 -0.18 -0.51
C 0.72 -0.37 -2.71
Si 2.58 -0.48 -2.33
H 2.39 0.74 -0.17
C -1.35 -0.44 2.06
C -0.50 -1.02 -0.56
F -1.64 0.89 -1.30
C 3.19 -2.17 -2.81
H -3.86 3.50 1.50
C 3.41 0.85 -3.34
H 4.25 -2.28 -2.59
F 0.60 -2.90 0.33
H 4.49 0.83 -3.20
H 0.60 -0.56 -3.78
C -3.78 2.90 2.40
H 3.21 0.72 -4.41
H 2.51 -1.00 0.10
H -4.99 1.83 3.61
N -0.11 -2.38 2.87
N -4.98 2.77 3.23
C -1.28 0.10 -0.28
C -0.57 -1.56 1.84
H 3.05 -2.35 -3.88
O -0.27 -2.51 -2.36

Vibrational wavenumbers, cm⁻¹: 14, 19, 30, 39, 70, 76, 99, 104, 118, 134, 146, 153, 162, 163, 174, 194, 210, 222, 237, 245, 262, 283, 294, 304, 308, 322, 384, 409, 425, 470, 475, 512, 538, 542, 600, 625, 638, 674, 681, 687, 695, 705, 708, 723, 724, 741, 762, 812, 831, 836, 869, 875, 878, 889, 895, 920, 945, 958, 972, 1074, 1083, 1120, 1126, 1142, 1144, 1152, 1211, 1228, 1233, 1270, 1291, 1293, 1298, 1300, 1307, 1336, 1380, 1399, 1452, 1456, 1458, 1460, 1469, 1472, 1476, 1482, 1503, 1522, 1550, 1641, 1658, 1678, 1740, 3026, 3028, 3029, 3057, 3106, 3111, 3113, 3114, 3115, 3117, 3126, 3138, 3179, 3203, 3238, 3502, 3571, 3676
Zero-point energy: 787 kJ/mol
Entropy at 298.15 K (vibrations below 60 cm^-1 counted as 60): 673.6 J/(mol K)
Rotational constants (GHz): 0.496, 0.142, 0.127

**O[C@@H]1C[C@H](S)C[C@@H](Nc2ccccc2)C1, C12H17NOS**

32
O[C@@H]1C[C@H](S)C[C@@H](Nc2ccccc2)C1 C12H17NOS
H -3.81 -1.73 3.83
H -1.39 0.46 -1.13
H -0.07 2.57 -1.02
C -0.34 0.43 -0.82
C -3.09 -1.28 3.17
H 0.05 1.39 0.98
C 1.80 -0.87 -1.12
C -3.07 -1.61 1.82
H 0.10 -0.93 -2.43
C 0.30 -0.86 -1.36
H 2.07 1.70 -0.13
N -0.24 0.49 0.63
H -0.52 0.94 3.19
C 0.35 1.65 -1.43
H 0.17 1.66 -2.51
H -3.78 -2.32 1.43
C -2.17 -0.35 3.65
H -2.17 -0.08 4.70
C 2.46 0.35 -1.75
H 3.54 0.33 -1.57
H -0.15 -1.73 -0.88
H 2.32 0.33 -2.84
H 2.27 -2.28 -2.97
H 3.32 2.80 -1.74
C 1.85 1.64 -1.21
H -2.15 -1.31 -0.09
C -1.24 0.22 2.80
H 1.99 -0.86 -0.05
C -1.21 -0.10 1.44
S 2.57 -2.42 -1.67
C -2.14 -1.03 0.96
O 2.37 2.79 -1.86

Vibrational wavenumbers, cm⁻¹: 32, 62, 78, 121, 143, 162, 199, 226, 239, 278, 286, 305, 358, 384, 415, 418, 447, 454, 486, 511, 528, 616, 628, 678, 705, 761, 787, 828, 842, 860, 883, 890, 891, 932, 938, 975, 985, 992, 1011, 1042, 1052, 1064, 1096, 1102, 1110, 1126, 1160, 1172, 1179, 1203, 1246, 1253, 1263, 1279, 1295, 1316, 1329, 1346, 1360, 1361, 1368, 1381, 1396, 1402, 1452, 1465, 1481, 1486, 1504, 1528, 1542, 1637, 1656, 2690, 2990, 2997, 3024, 3028, 3046, 3056, 3082, 3093, 3108, 3165, 3183, 3192, 3208, 3214, 3593, 3837
Zero-point energy: 715 kJ/mol
Entropy at 298.15 K (vibrations below 60 cm^-1 counted as 60): 496.4 J/(mol K)
Rotational constants (GHz): 0.846, 0.290, 0.240

**Nc1ccc(B(O)O)o1, C4H6BNO3**

15
Nc1ccc(B(O)O)o1 C4H6BNO3
C 0.57 -0.16 -0.27
C 0.50 -1.22 0.59
H 0.61 1.91 -1.80
C -0.68 -1.06 1.37
H -3.03 0.26 1.84
B 1.57 0.28 -1.36
O 1.39 1.43 -2.07
N -2.36 0.82 1.35
H -2.78 1.35 0.60
H 1.21 -2.02 0.64
O 2.65 -0.51 -1.62
O -0.53 0.66 -0.04
C -1.25 0.10 0.94
H -1.05 -1.70 2.15
H 3.20 -0.14 -2.31

Vibrational wavenumbers, cm⁻¹: 75, 117, 126, 192, 295, 321, 360, 481, 503, 562, 578, 606, 634, 684, 700, 732, 772, 880, 939, 1000, 1010, 1027, 1039, 1099, 1156, 1229, 1312, 1384, 1435, 1450, 1583, 1640, 1676, 3256, 3270, 3565, 3670, 3867, 3872
Zero-point energy: 294 kJ/mol
Entropy at 298.15 K (vibrations below 60 cm^-1 counted as 60): 380.1 J/(mol K)
Rotational constants (GHz): 3.857, 1.047, 0.824